Conformers of COC(=O)[C@@H]1CC[C@@H](C#N)C[C@H]1C#Cc1cc(Br)ccn1 (calculated, isolated molecules, atoms numbered as in the SMILES, hydrogens last, from a machine-learned potential, ±0.1 kcal/mol):

{"conformer": "1", "shape": "C1-O2-C3-O4 2°; O2-C3-C5-C6 -115°; C3 on C5 equatorial; C9 on C8 equatorial; C13 on C12 equatorial", "energy_above_the_lowest_kcal_per_mol": 0.00}
{"conformer": "2", "shape": "C1-O2-C3-O4 0°; O2-C3-C5-C6 -105°; C3 on C5 equatorial; C9 on C8 equatorial; C13 on C12 equatorial", "energy_above_the_lowest_kcal_per_mol": 0.02}
{"conformer": "3", "shape": "C1-O2-C3-O4 1°; O2-C3-C5-C6 -107°; C3 on C5 equatorial; C9 on C8 equatorial; C13 on C12 equatorial", "energy_above_the_lowest_kcal_per_mol": 0.03}
{"conformer": "4", "shape": "C1-O2-C3-O4 -2°; O2-C3-C5-C6 64°; C3 on C5 equatorial; C9 on C8 equatorial; C13 on C12 equatorial", "energy_above_the_lowest_kcal_per_mol": 0.39}
{"conformer": "5", "shape": "C1-O2-C3-O4 -3°; O2-C3-C5-C6 75°; C3 on C5 equatorial; C9 on C8 equatorial; C13 on C12 equatorial", "energy_above_the_lowest_kcal_per_mol": 0.73}